## (KCl)18 clusters by shape (machine-learned potential, ±1.7 kJ/mol), computed

shape                         neighbours per atom  length × width × height (Å)  energy above the lowest of the shapes tried (kJ/mol)
block of 2 × 3 × 6 atoms      4.0                  15.3 × 6.2 × 3.2             55
block of 2 × 2 × 9 atoms      3.8                  24.0 × 3.2 × 3.2             151
hollow cage                   3.0                  13.0 × 8.5 × 8.1             364
stack of 3 rings of 12 atoms  3.3                  11.5 × 11.4 × 6.1            312
block of 3 × 3 × 4 atoms      4.2                  9.3 × 6.2 × 6.2              0
stack of 6 rings of 6 atoms   3.7                  15.1 × 6.1 × 5.4             138

Lowest (Å):
K 0.144 0.141 0.204
Cl 0.031 0.023 3.131
K 0.065 0.058 6.214
Cl 0.109 0.109 9.165
Cl 0.017 3.100 0.020
K 0.006 3.101 3.149
Cl -0.016 3.101 6.154
K 0.052 3.104 9.250
K 0.143 6.059 0.203
Cl 0.027 6.179 3.130
K 0.063 6.144 6.212
Cl 0.107 6.099 9.163
Cl 3.103 0.020 0.022
K 3.107 0.008 3.152
Cl 3.108 -0.021 6.158
K 3.104 0.057 9.255
K 3.100 3.103 0.021
Cl 3.102 3.105 3.074
K 3.105 3.100 6.231
Cl 3.100 3.104 9.303
Cl 3.102 6.186 0.020
K 3.104 6.204 3.150
Cl 3.106 6.221 6.156
K 3.102 6.152 9.251
K 6.061 0.142 0.203
Cl 6.184 0.026 3.131
K 6.151 0.060 6.215
Cl 6.098 0.113 9.167
Cl 6.184 3.100 0.017
K 6.199 3.103 3.147
Cl 6.226 3.102 6.155
K 6.147 3.107 9.252
K 6.060 6.059 0.200
Cl 6.182 6.180 3.128
K 6.149 6.145 6.212
Cl 6.096 6.101 9.164

* * *

## (LiCl)18 clusters by shape (±0.4 kcal/mol)

shape: block of 3 × 3 × 4 atoms, hollow cage, stack of 6 rings of 6 atoms, stack of 3 rings of 12 atoms
neighbours per atom: 4.2, 3.0, 3.7, 3.3
length × width × height (Å): 7.5 × 5.2 × 5.2, 10.0 × 6.9 × 6.3, 12.0 × 5.1 × 4.4, 10.2 × 9.2 × 4.8
energy above the lowest of the shapes tried (kcal/mol): 0.0, 10.5, 4.7, 42.5

Lowest (Å):
atom,x,y,z
Li,0.121,0.126,0.126
Cl,-0.200,-0.198,2.314
Li,0.006,0.007,4.843
Cl,-0.063,-0.062,7.160
Cl,-0.199,2.344,-0.295
Li,-0.116,2.345,2.275
Cl,-0.262,2.345,4.639
Li,-0.014,2.348,7.058
Li,0.122,4.563,0.125
Cl,-0.201,4.888,2.312
Li,0.005,4.685,4.840
Cl,-0.064,4.757,7.157
Cl,2.339,-0.193,-0.298
Li,2.341,-0.113,2.275
Cl,2.344,-0.262,4.638
Li,2.345,-0.012,7.057
Li,2.340,2.345,-0.208
Cl,2.342,2.345,2.215
Li,2.345,2.346,4.746
Cl,2.345,2.347,7.186
Cl,2.340,4.883,-0.298
Li,2.343,4.803,2.273
Cl,2.344,4.953,4.635
Li,2.345,4.707,7.055
Li,4.558,0.126,0.122
Cl,4.885,-0.198,2.309
Li,4.682,0.008,4.840
Cl,4.755,-0.061,7.157
Cl,4.878,2.344,-0.301
Li,4.801,2.344,2.271
Cl,4.949,2.346,4.635
Li,4.704,2.348,7.055
Li,4.559,4.562,0.120
Cl,4.886,4.887,2.307
Li,4.682,4.685,4.837
Cl,4.754,4.756,7.154

* * *

## BeO clusters by size (errors not measured)

units	neighbours per atom	mean bond (Å)	binding energy per unit, from single units (kJ/mol)
2	2.0	1.48	341
3	2.0	1.45	476
4	2.0	1.44	519
5	2.0	1.43	535
6	3.0	1.57	550
8	3.0	1.56	578